Isomers, calculated (gas phase, 298.15 K):

**C10H16N4O8 (±1.3 kJ/mol)**

isomer: relative enthalpy (kJ/mol)
- CCO[C@@]1(NN)[C@](C=O)(C(=O)O)[C@@]1(N(C)C(=O)OC)[N+](=O)[O-]: 0
- CCO[C@@]1(NN)[C@@](C=O)(C(=O)O)[C@@]1(N(C)C(=O)OC)[N+](=O)[O-]: 8
- CCO[C@@]1(NN)[C@@](C=O)(C(=O)O)[C@]1(N(C)C(=O)OC)[N+](=O)[O-]: 14
- CCO[C@@]1(NN)[C@](C=O)(C(=O)O)[C@]1(N(C)C(=O)OC)[N+](=O)[O-]: 15

**C11H14FN (±1 kJ/mol)**

- C/C(=C\c1ccc(F)cc1)N(C)C: 0
- C/C(=C/c1ccc(F)cc1)N(C)C: 9

**C7H10 (±0.7 kJ/mol)**

- C=C/C=C(\C)C=C: 0
- C=C/C=C(/C)C=C: 3

**C9H11NO (±2 kJ/mol)**

- CC(=O)C/C(=C\C#N)C1CC1: 0
- C#CC/C=C(\C(N)=O)C1CC1: 105